Vibrations (calculated, isolated molecules, harmonic):

CC/C(O)=C/C(C)=O, C6H10O2:

Frequencies (harmonic, cm-1): 52, 61, 130, 135, 196, 250, 293, 368, 392, 512, 595, 641, 719, 787, 805, 889, 940, 960, 995, 1025, 1050, 1093, 1105, 1190, 1271, 1282, 1364, 1394, 1408, 1416, 1469, 1481, 1486, 1487, 1506, 1518, 1659, 1696, 3048, 3050, 3054, 3108, 3119, 3127, 3142, 3165, 3182, 3219
Zero-point energy: 400 kJ/mol
Entropy at 298.15 K (vibrations below 60 cm^-1 counted as 60): 393.3 J/(mol K)
Rotational constants (GHz): 4.784, 1.101, 0.958

C=CCCC[C@H](Cl)c1ccc(Cl)cc1, C12H14Cl2:

Frequencies (harmonic, cm-1): 26, 31, 54, 59, 99, 128, 170, 184, 195, 246, 309, 328, 360, 398, 414, 433, 463, 490, 534, 632, 648, 675, 708, 731, 793, 838, 841, 852, 881, 932, 935, 948, 965, 984, 1003, 1024, 1035, 1069, 1118, 1121, 1126, 1134, 1187, 1197, 1229, 1238, 1277, 1281, 1317, 1318, 1333, 1343, 1362, 1392, 1401, 1441, 1460, 1474, 1491, 1501, 1531, 1623, 1647, 1692, 3032, 3033, 3041, 3076, 3079, 3097, 3113, 3133, 3140, 3177, 3190, 3212, 3214, 3232
Zero-point energy: 601 kJ/mol
Entropy at 298.15 K (vibrations below 60 cm^-1 counted as 60): 505.9 J/(mol K)
Rotational constants (GHz): 0.991, 0.245, 0.214

C[C@H](COc1ccccc1)OC(=O)CCF, C12H15FO3:

Frequencies (harmonic, cm-1): 22, 32, 38, 59, 78, 109, 113, 165, 194, 224, 251, 274, 299, 322, 364, 412, 422, 458, 478, 518, 551, 593, 607, 628, 697, 708, 766, 797, 847, 871, 888, 900, 916, 946, 958, 985, 1000, 1014, 1030, 1046, 1076, 1092, 1096, 1107, 1122, 1170, 1183, 1196, 1205, 1222, 1255, 1266, 1290, 1304, 1338, 1358, 1366, 1384, 1410, 1421, 1429, 1434, 1463, 1491, 1498, 1504, 1515, 1521, 1535, 1638, 1651, 1788, 3051, 3056, 3060, 3079, 3099, 3116, 3129, 3135, 3143, 3145, 3184, 3191, 3203, 3209, 3213
Zero-point energy: 669 kJ/mol
Entropy at 298.15 K (vibrations below 60 cm^-1 counted as 60): 528.8 J/(mol K)
Rotational constants (GHz): 1.015, 0.243, 0.211

C=CCC(=S)C(F)F, C5H6F2S:

Frequencies (harmonic, cm-1): 46, 56, 73, 173, 222, 279, 312, 418, 451, 592, 601, 687, 844, 918, 944, 952, 1020, 1074, 1087, 1125, 1203, 1248, 1295, 1306, 1325, 1379, 1420, 1455, 1483, 1689, 3052, 3123, 3141, 3148, 3183, 3242
Zero-point energy: 267 kJ/mol
Entropy at 298.15 K (vibrations below 60 cm^-1 counted as 60): 393.7 J/(mol K)
Rotational constants (GHz): 1.989, 1.324, 0.941

O=CC(C=O)/C=C\OC(F)(F)F, C6H5F3O3:

Frequencies (harmonic, cm-1): 17, 28, 62, 94, 110, 113, 183, 209, 243, 326, 435, 442, 482, 538, 582, 627, 648, 683, 752, 762, 835, 879, 926, 937, 1058, 1059, 1103, 1148, 1213, 1219, 1243, 1272, 1288, 1324, 1399, 1402, 1436, 1729, 1762, 1792, 2960, 2988, 3032, 3217, 3238
Zero-point energy: 286 kJ/mol
Entropy at 298.15 K (vibrations below 60 cm^-1 counted as 60): 459.0 J/(mol K)
Rotational constants (GHz): 1.799, 0.450, 0.392